**Electron affinities of radicals (computed, gas phase, 298.15 K, ±2 kJ/mol)**

radical	anion	electron affinity (kJ/mol)
Cc1cccc([N]CO)c1	Cc1cccc([N-]CO)c1	180.1
Cc1cccc(NC[O])c1	Cc1cccc(NC[O-])c1	234.4
COC1=C[N]c2cc([N+](=O)[O-])ccc21	COc1c[n-]c2cc([N+](=O)[O-])ccc12	267.9